**Computed isomers (isolated molecules, 298.15 K)**

**C8H13NO2S (±0.01 eV)**

isomer: relative enthalpy (eV)
CS(=O)(=O)[C@@H]1CC[C@H](C#N)CC1: 0.000
CS(=O)(=O)[C@@H]1CC[C@@H](C#N)CC1: 0.023

**C6H7BO4S (±0.02 eV)**

O=C(O)Cc1ccc(B(O)O)s1: 0.000
COC(=O)c1ccc(B(O)O)s1: 0.352

**C9H10N2O3S (±0.03 eV)**

CSc1cccc(C(=O)NC[N+](=O)[O-])c1: 0.000
CSCNC(=O)c1cccc([N+](=O)[O-])c1: 0.080

**C18H25N5O (±0.015 eV)**

O=C(N[C@H]1CC[C@H]2CCNCCC[C@@H]2C1)c1cccc2nn[nH]c12: 0.000
O=C(N[C@H]1CC[C@@H]2CCNCCC[C@@H]2C1)c1cccc2nn[nH]c12: 0.054
O=C(N[C@H]1CC[C@@H]2CCNCCC[C@H]2C1)c1cccc2nn[nH]c12: 0.085
O=C(N[C@H]1CC[C@H]2CCNCCC[C@H]2C1)c1cccc2nn[nH]c12: 0.125